Geometry of O/N=C/[C@H](c1cnoc1)c1nccs1, C8H7N3O2S, calculated (isolated molecules, Å, at the energy minimum)

Rotational constants (GHz): 0.714, 0.484, 0.335

21
O/N=C/[C@H](c1cnoc1)c1nccs1
O 3.143 -1.341 1.814
N 1.815 -1.554 1.431
C 1.389 -0.589 0.722
C -0.022 -0.651 0.204
C -0.023 -0.760 -1.294
C 0.241 -1.929 -2.061
N 0.197 -1.700 -3.346
O -0.094 -0.346 -3.470
C -0.215 0.187 -2.246
C -0.788 0.550 0.688
N -0.510 1.775 0.340
C -1.357 2.656 0.962
C -2.284 2.098 1.790
S -2.095 0.398 1.799
H 3.340 -2.125 2.332
H 2.009 0.268 0.472
H -0.476 -1.549 0.625
H 0.457 -2.926 -1.713
H -0.430 1.238 -2.195
H -1.253 3.712 0.774
H -3.043 2.588 2.373